**Computed proton affinities of CNC(=O)Cc1ccc(Cl)cc1 (gas phase, 298.15 K, ±2 kJ/mol)**

ion formed	atom	proton affinity (kJ/mol)
CNC(=[OH+])Cc1ccc(Cl)cc1	O	903.6